Calculated conformers (gas phase, atoms numbered as in the SMILES, hydrogens last, ±0.1 kcal/mol)

C[C@H]1C[C@H]2CCN[C@H]2[C@@](C)(OC(=O)c2ccnnn2)C1

conformer: shape, ΔE (kcal/mol)
1: C8-C9-O11-C12 178°; C9-O11-C12-O13 2°; O11-C12-C14-C15 178°; C1 on C2 equatorial; C5 on C4 equatorial; N7 on C8 axial; C10 on C9 axial; O11 on C9 equatorial, 0.00
2: C8-C9-O11-C12 179°; C9-O11-C12-O13 3°; O11-C12-C14-C15 -179°; C1 on C2 equatorial; C5 on C4 equatorial; N7 on C8 axial; C10 on C9 axial; O11 on C9 equatorial, 0.00
3: C8-C9-O11-C12 -54°; C9-O11-C12-O13 2°; O11-C12-C14-C15 -178°; C1 on C2 equatorial; C5 on C4 equatorial; N7 on C8 axial; C10 on C9 axial; O11 on C9 equatorial, 1.28
4: C8-C9-O11-C12 -51°; C9-O11-C12-O13 0°; O11-C12-C14-C15 -6°; C1 on C2 equatorial; C5 on C4 equatorial; N7 on C8 axial; C10 on C9 axial; O11 on C9 equatorial, 2.07
5: C8-C9-O11-C12 179°; C9-O11-C12-O13 1°; O11-C12-C14-C15 -180°, 3.16

COCCC(=O)NCc1ccc(C(F)(F)F)cc1

1: C1-O2-C3-C4 177°; O2-C3-C4-C5 -72°; C3-C4-C5-O6 -127°; C4-C5-N7-C8 -174°; C5-N7-C8-C9 90°; hydrogen bond N7-H···O2 2.03 Å, 0.00
2: C1-O2-C3-C4 173°; O2-C3-C4-C5 -74°; C3-C4-C5-O6 -119°; C4-C5-N7-C8 -168°; C5-N7-C8-C9 86°; hydrogen bond N7-H···O2 2.06 Å, 0.12
3: C1-O2-C3-C4 -180°; O2-C3-C4-C5 -70°; C3-C4-C5-O6 -145°; C4-C5-N7-C8 177°; C5-N7-C8-C9 -93°; hydrogen bond N7-H···O2 2.02 Å, 0.38
4: C1-O2-C3-C4 -73°; O2-C3-C4-C5 -64°; C3-C4-C5-O6 -153°; C4-C5-N7-C8 176°; C5-N7-C8-C9 -88°; hydrogen bond N7-H···O2 1.99 Å, 1.27
5: C1-O2-C3-C4 -178°; O2-C3-C4-C5 71°; C3-C4-C5-O6 142°; C4-C5-N7-C8 -178°; C5-N7-C8-C9 178°; hydrogen bond N7-H···O2 2.01 Å, 1.52

CCCC([SiH3])=S

1: C1-C2-C3-C4 -63°; C2-C3-C4-Si5 -59°, 0.00
2: C1-C2-C3-C4 177°; C2-C3-C4-Si5 -71°, 0.11

COC(=O)c1c(F)c(C(C)C)c(COC#N)c([N+](=O)[O-])c1Cl

1: C1-O2-C3-O4 1°; O2-C3-C5-C6 -94°; C6-C8-C9-C10 66°; C8-C12-C13-O14 60°; C12-C13-O14-C15 53°, 0.00
2: C1-O2-C3-O4 2°; O2-C3-C5-C6 -102°; C6-C8-C9-C10 -65°; C8-C12-C13-O14 -60°; C12-C13-O14-C15 -53°, 0.31
3: C1-O2-C3-O4 -1°; O2-C3-C5-C6 -69°; C6-C8-C9-C10 60°; C8-C12-C13-O14 -60°; C12-C13-O14-C15 -52°, 0.32
4: C1-O2-C3-O4 2°; O2-C3-C5-C6 -103°; C6-C8-C9-C10 -61°; C8-C12-C13-O14 70°; C12-C13-O14-C15 -172°, 0.40
5: C1-O2-C3-O4 2°; O2-C3-C5-C6 -103°; C6-C8-C9-C10 62°; C8-C12-C13-O14 -70°; C12-C13-O14-C15 173°, 0.50

FC(F)C1=CCC[C@H]1Cc1ccccc1

1: F1-C2-C4-C5 -116°; C7-C8-C9-C10 51°; C8-C9-C10-C11 -96°, 0.00
2: F1-C2-C4-C5 -2°; C7-C8-C9-C10 53°; C8-C9-C10-C11 83°, 0.84
3: F1-C2-C4-C5 -114°; C7-C8-C9-C10 -67°; C8-C9-C10-C11 -71°, 0.85
4: F1-C2-C4-C5 123°; C7-C8-C9-C10 172°; C8-C9-C10-C11 66°, 0.87
5: F1-C2-C4-C5 -3°; C7-C8-C9-C10 -68°; C8-C9-C10-C11 105°, 1.69

CC(=O)[C@H]1CSC[C@H]1OC(F)(F)F

1: C1-C2-C4-C5 -175°; C7-C8-O9-C10 -93°; C8-O9-C10-F11 177°, 0.00
2: C1-C2-C4-C5 -14°; C7-C8-O9-C10 -98°; C8-O9-C10-F11 178°, 0.42
3: C1-C2-C4-C5 28°; C7-C8-O9-C10 -95°; C8-O9-C10-F11 179°, 0.76
4: C1-C2-C4-C5 145°; C7-C8-O9-C10 -95°; C8-O9-C10-F11 177°, 0.97